## Geometry, computed (gas phase, Å, at the energy minimum)

### O[C@@H]1C=C[C@@H](CF)C=C1, C7H9FO

18
C7H9FO
C -0.680 1.077 -1.938
H -1.814 1.037 -0.162
H -1.696 -1.345 -0.971
C -0.847 0.639 -0.490
H -0.100 -2.674 0.261
C -0.012 -1.595 0.245
F -0.785 2.457 -2.026
C 1.114 0.478 1.043
H 1.877 0.952 1.649
O 1.064 -1.514 2.396
C 1.109 -1.018 1.054
C 0.231 1.219 0.372
C -0.895 -0.857 -0.427
H 0.285 2.299 0.417
H 0.245 -1.198 2.785
H -1.458 0.646 -2.569
H 2.062 -1.392 0.675
H 0.301 0.791 -2.316

Rotational constants (GHz): 4.059, 0.956, 0.824

### O[C@@H]1C=C[C@@H](Cl)C=C1, C6H7ClO

15
C6H7ClO
C -0.926 -0.366 -0.931
H -1.531 -0.693 -1.766
H -2.188 -1.224 0.515
H 1.370 -1.129 -1.836
C 0.781 0.457 1.171
H 1.413 0.735 2.004
H 0.025 1.321 -1.797
C 1.133 0.754 -0.080
C -0.482 -0.256 1.504
O 1.092 -0.304 -2.244
C 0.310 0.403 -1.279
Cl -1.501 0.817 2.558
H 2.067 1.264 -0.279
H -0.280 -1.113 2.144
C -1.282 -0.666 0.318

Rotational constants (GHz): 4.310, 1.042, 0.909

### O[C@@H]1C=C[C@@H](c2ccccc2)C=C1, C12H12O

25
C12H12O
C 0.618 -1.283 2.040
O -0.357 3.599 -2.279
C -1.363 1.989 -0.799
C -0.428 -2.945 0.079
C 0.218 -0.737 0.824
H 0.008 4.044 -1.510
H 1.026 -0.635 2.806
H -0.620 -1.163 -1.103
H 1.657 1.801 -2.495
H -0.857 1.757 -2.855
C -0.025 -3.483 1.299
H 2.291 0.643 -0.468
H -2.358 2.402 -0.907
H -1.731 1.252 1.127
H -0.836 -3.589 -0.687
C 1.280 1.016 -0.584
H -0.118 -4.544 1.481
C 0.498 -2.650 2.279
H 0.814 -3.059 3.228
C 0.340 0.753 0.555
C -0.435 2.207 -1.954
H 0.766 1.199 1.461
C -1.012 1.363 0.325
C 0.931 1.646 -1.706
C -0.307 -1.582 -0.156

Rotational constants (GHz): 2.346, 0.422, 0.412